# Bond strengths, computed (isolated molecules, 298.15 K, ±0.5 kcal/mol)

## NS(=O)(=O)c1ncc[nH]1

bond: radicals formed | bond dissociation enthalpy (kcal/mol)
- N-S: amino radical, [NH2] + O=[S](=O)c1ncc[nH]1 | 79.5
- C-S: N[S](=O)=O + [c]1ncc[nH]1 | 87.4
- N-H: NS(=O)(=O)C1=NC=C[N]1 + hydrogen atom, [H] | 100.7
- N-H: [NH]S(=O)(=O)c1ncc[nH]1 + hydrogen atom, [H] | 108.4
- C-H: NS(=O)(=O)c1n[c]c[nH]1 + hydrogen atom, [H] | 118.2
- C-H: NS(=O)(=O)c1nc[c][nH]1 + hydrogen atom, [H] | 120.9

## NS(=O)(=O)c1nccnc1S(=O)(=O)c1cccc2c1CCCC2

- C-S: NS(=O)(=O)c1[c]nccn1 + O=[S](=O)c1cccc2c1CCCC2 | 71.4
- C-S: N[S](=O)=O + O=S(=O)(c1[c]nccn1)c1cccc2c1CCCC2 | 74.3
- N-S: amino radical, [NH2] + O=[S](=O)c1nccnc1S(=O)(=O)c1cccc2c1CCCC2 | 79.2
- C-S: NS(=O)(=O)c1nccnc1[S](=O)=O + [c]1cccc2c1CCCC2 | 81.9
- C-H: NS(=O)(=O)c1nccnc1S(=O)(=O)c1cccc2c1[CH]CCC2 + hydrogen atom, [H] | 85.1
- C-H: NS(=O)(=O)c1nccnc1S(=O)(=O)c1cccc2c1CCC[CH]2 + hydrogen atom, [H] | 85.8
- C-H: NS(=O)(=O)c1nccnc1S(=O)(=O)c1cccc2c1C[CH]CC2 + hydrogen atom, [H] | 97.9
- C-H: NS(=O)(=O)c1nccnc1S(=O)(=O)c1cccc2c1CC[CH]C2 + hydrogen atom, [H] | 98.1
- C-H: NS(=O)(=O)c1n[c]cnc1S(=O)(=O)c1cccc2c1CCCC2 + hydrogen atom, [H] | 108.5
- C-H: NS(=O)(=O)c1nc[c]nc1S(=O)(=O)c1cccc2c1CCCC2 + hydrogen atom, [H] | 108.5
- N-H: [NH]S(=O)(=O)c1nccnc1S(=O)(=O)c1cccc2c1CCCC2 + hydrogen atom, [H] | 110.9
- C-H: NS(=O)(=O)c1nccnc1S(=O)(=O)c1cc[c]c2c1CCCC2 + hydrogen atom, [H] | 112.4
- C-H: NS(=O)(=O)c1nccnc1S(=O)(=O)c1c[c]cc2c1CCCC2 + hydrogen atom, [H] | 113.4
- C-H: NS(=O)(=O)c1nccnc1S(=O)(=O)c1[c]ccc2c1CCCC2 + hydrogen atom, [H] | 114.7

## NS(=O)(=O)c1ncco1

- N-S: amino radical, [NH2] + O=[S](=O)c1ncco1 | 82.4
- C-S: N[S](=O)=O + [c]1ncco1 | 84.0
- N-H: [NH]S(=O)(=O)c1ncco1 + hydrogen atom, [H] | 108.8
- C-H: NS(=O)(=O)c1n[c]co1 + hydrogen atom, [H] | 119.8
- C-H: NS(=O)(=O)c1nc[c]o1 + hydrogen atom, [H] | 122.0